**Conformers, computed (gas phase, atoms numbered as in the SMILES, hydrogens last, machine-learned potential, ±0.4 kJ/mol)**

O=S(=O)(N[C@@]12CCN[C@@H]1C[C@@H](CCO)CC2)c1cccnc1

conformer: shape | energy above the lowest (kJ/mol)
1: O1-S2-N4-C5 -152°; S2-N4-C5-C6 67°; C10-C11-C12-C13 -66°; C11-C12-C13-O14 -57°; C12-C13-O14-H37 -67°; N4 on C5 axial; C6 on C5 equatorial; N8 on C9 axial; C12 on C11 equatorial | 0.0
2: O1-S2-N4-C5 -20°; S2-N4-C5-C6 68°; C10-C11-C12-C13 73°; C11-C12-C13-O14 86°; C12-C13-O14-H37 -67°; N4 on C5 axial; C6 on C5 equatorial; N8 on C9 axial; C12 on C11 equatorial | 4.1
3: O1-S2-N4-C5 -155°; S2-N4-C5-C6 72°; C10-C11-C12-C13 -58°; C11-C12-C13-O14 79°; C12-C13-O14-H37 73°; N4 on C5 equatorial; C6 on C5 axial; N8 on C9 equatorial; C12 on C11 axial | 4.8
4: O1-S2-N4-C5 175°; S2-N4-C5-C6 67°; C10-C11-C12-C13 -58°; C11-C12-C13-O14 -54°; C12-C13-O14-H37 -65°; N4 on C5 equatorial; C6 on C5 axial; N8 on C9 equatorial; C12 on C11 axial | 7.6
5: O1-S2-N4-C5 58°; S2-N4-C5-C6 73°; C10-C11-C12-C13 -66°; C11-C12-C13-O14 76°; C12-C13-O14-H37 175°; N4 on C5 axial; C6 on C5 equatorial; N8 on C9 axial; C12 on C11 equatorial | 7.8

O=S(=O)(N[C@@]12CCN[C@@H]1C[C@H](CCO)CC2)c1cccnc1

1: O1-S2-N4-C5 -155°; S2-N4-C5-C6 73°; C10-C11-C12-C13 62°; C11-C12-C13-O14 61°; C12-C13-O14-H37 -67°; N4 on C5 equatorial; C6 on C5 axial; N8 on C9 equatorial; C12 on C11 equatorial | 0.0
2: O1-S2-N4-C5 53°; S2-N4-C5-C6 83°; C10-C11-C12-C13 61°; C11-C12-C13-O14 55°; C12-C13-O14-H37 64°; N4 on C5 equatorial; C6 on C5 axial; N8 on C9 equatorial; C12 on C11 equatorial | 2.3
3: O1-S2-N4-C5 -156°; S2-N4-C5-C6 72°; C10-C11-C12-C13 -63°; C11-C12-C13-O14 176°; C12-C13-O14-H37 60°; N4 on C5 equatorial; C6 on C5 axial; N8 on C9 equatorial; C12 on C11 equatorial | 4.1
4: O1-S2-N4-C5 154°; S2-N4-C5-C6 53°; C10-C11-C12-C13 174°; C11-C12-C13-O14 -177°; C12-C13-O14-H37 60°; N4 on C5 equatorial; C6 on C5 axial; N8 on C9 equatorial; C12 on C11 equatorial | 4.1
5: O1-S2-N4-C5 22°; S2-N4-C5-C6 51°; C10-C11-C12-C13 174°; C11-C12-C13-O14 78°; C12-C13-O14-H37 177°; N4 on C5 equatorial; C6 on C5 axial; N8 on C9 equatorial; C12 on C11 equatorial | 4.8

O=S(=O)(N[C@@]12CCN[C@H]1C[C@@H](CCO)CC2)c1cccnc1

1: O1-S2-N4-C5 -17°; S2-N4-C5-C6 71°; C10-C11-C12-C13 -59°; C11-C12-C13-O14 -55°; C12-C13-O14-H37 -64°; N4 on C5 axial; C6 on C5 equatorial; N8 on C9 equatorial; C12 on C11 equatorial | 0.0
2: O1-S2-N4-C5 -151°; S2-N4-C5-C6 71°; C10-C11-C12-C13 -177°; C11-C12-C13-O14 55°; C12-C13-O14-H37 65°; N4 on C5 axial; C6 on C5 equatorial; N8 on C9 equatorial; C12 on C11 equatorial | 0.1
3: O1-S2-N4-C5 -18°; S2-N4-C5-C6 72°; C10-C11-C12-C13 -174°; C11-C12-C13-O14 -80°; C12-C13-O14-H37 180°; N4 on C5 axial; C6 on C5 equatorial; N8 on C9 equatorial; C12 on C11 equatorial | 4.9
4: O1-S2-N4-C5 -178°; S2-N4-C5-C6 78°; C10-C11-C12-C13 -172°; C11-C12-C13-O14 58°; C12-C13-O14-H37 66°; N4 on C5 axial; C6 on C5 equatorial; N8 on C9 equatorial; C12 on C11 equatorial | 5.5
5: O1-S2-N4-C5 -176°; S2-N4-C5-C6 80°; C10-C11-C12-C13 -59°; C11-C12-C13-O14 -62°; C12-C13-O14-H37 62°; N4 on C5 axial; C6 on C5 equatorial; N8 on C9 equatorial; C12 on C11 equatorial | 7.5

O=S(=O)(N[C@@]12CCN[C@H]1C[C@H](CCO)CC2)c1cccnc1

1: O1-S2-N4-C5 -15°; S2-N4-C5-C6 71°; C10-C11-C12-C13 55°; C11-C12-C13-O14 59°; C12-C13-O14-H37 -64°; N4 on C5 axial; C6 on C5 equatorial; N8 on C9 equatorial; C12 on C11 axial | 0.0
2: O1-S2-N4-C5 -16°; S2-N4-C5-C6 71°; C10-C11-C12-C13 51°; C11-C12-C13-O14 -81°; C12-C13-O14-H37 -73°; N4 on C5 axial; C6 on C5 equatorial; N8 on C9 equatorial; C12 on C11 axial | 0.2
3: O1-S2-N4-C5 -180°; S2-N4-C5-C6 75°; C10-C11-C12-C13 161°; C11-C12-C13-O14 -61°; C12-C13-O14-H37 -65°; N4 on C5 axial; C6 on C5 equatorial; N8 on C9 equatorial; C12 on C11 axial | 3.2
4: O1-S2-N4-C5 -177°; S2-N4-C5-C6 78°; C10-C11-C12-C13 162°; C11-C12-C13-O14 -61°; C12-C13-O14-H37 -64°; N4 on C5 axial; C6 on C5 equatorial; N8 on C9 equatorial; C12 on C11 axial | 3.7
5: O1-S2-N4-C5 -179°; S2-N4-C5-C6 75°; C10-C11-C12-C13 59°; C11-C12-C13-O14 173°; C12-C13-O14-H37 180°; N4 on C5 axial; C6 on C5 equatorial; N8 on C9 equatorial; C12 on C11 axial | 3.7

O=S(=O)(N[C@@]12CCN[C@@H]1C[C@H](F)N2)[C@H]1Cc2ncsc2C1

1: O1-S2-N4-C5 155°; S2-N4-C5-C6 -173°; O1-S2-C14-C15 -68° | 0.0
2: O1-S2-N4-C5 4°; S2-N4-C5-C6 -171°; O1-S2-C14-C15 -52° | 8.6
3: O1-S2-N4-C5 26°; S2-N4-C5-C6 -68°; O1-S2-C14-C15 53° | 10.9
4: O1-S2-N4-C5 24°; S2-N4-C5-C6 -69°; O1-S2-C14-C15 -71° | 11.3
5: O1-S2-N4-C5 134°; S2-N4-C5-C6 -167°; O1-S2-C14-C15 176° | 12.3

O=S(=O)(N[C@@]12CCN[C@H]1C[C@@H](F)N2)[C@@H]1Cc2ncsc2C1

1: O1-S2-N4-C5 -127°; S2-N4-C5-C6 73°; O1-S2-C14-C15 64° | 0.0
2: O1-S2-N4-C5 -85°; S2-N4-C5-C6 66°; O1-S2-C14-C15 -58° | 9.9
3: O1-S2-N4-C5 -131°; S2-N4-C5-C6 78°; O1-S2-C14-C15 65° | 12.1
4: O1-S2-N4-C5 -93°; S2-N4-C5-C6 67°; O1-S2-C14-C15 -54°; hydrogen bond N13-H···O3 2.25 Å | 12.2
5: O1-S2-N4-C5 -19°; S2-N4-C5-C6 74°; O1-S2-C14-C15 -61° | 12.7